# Computed conformers of CC[C@H]1CC[C@H]([C@@H](O)[C@@H]2CCCCN2)CN[C@H]1N (gas phase, atoms numbered as in the SMILES, hydrogens last, ±0.4 kJ/mol)

{"conformer": "1", "shape": "C1-C2-C3-C4 55°; C5-C6-C7-O8 60°; C6-C7-O8-H31 167°; C6-C7-C9-C10 -55°; N16-C17-N18-H46 -63°; hydrogen bond O8-H···N14 2.10 Å", "delta_e_kj_per_mol": 0.00}
{"conformer": "2", "shape": "C1-C2-C3-C4 75°; C5-C6-C7-O8 -66°; C6-C7-O8-H31 101°; C6-C7-C9-C10 49°; N16-C17-N18-H46 -170°; hydrogen bond O8-H···N14 2.06 Å; hydrogen bond N16-H···O8 2.25 Å", "delta_e_kj_per_mol": 4.67}
{"conformer": "3", "shape": "C1-C2-C3-C4 176°; C5-C6-C7-O8 58°; C6-C7-O8-H31 -60°; C6-C7-C9-C10 -55°; N16-C17-N18-H46 -67°; C7 on C9 axial", "delta_e_kj_per_mol": 9.21}
{"conformer": "4", "shape": "C1-C2-C3-C4 73°; C5-C6-C7-O8 57°; C6-C7-O8-H31 54°; C6-C7-C9-C10 -56°; N16-C17-N18-H46 -67°; C7 on C9 axial", "delta_e_kj_per_mol": 13.00}
{"conformer": "5", "shape": "C1-C2-C3-C4 176°; C5-C6-C7-O8 -65°; C6-C7-O8-H31 -63°; C6-C7-C9-C10 173°; N16-C17-N18-H46 51°", "delta_e_kj_per_mol": 14.41}